Effects of one substituent, computed (isolated molecules, 298.15 K, machine-learned potential, ±0.6 kcal/mol):

**Bond dissociation enthalpy**

substituent	molecule	product	bond dissociation enthalpy (kcal/mol)
amino	N#Cc1ccc2ccc(N)cc2n1	N#Cc1c[c]c2ccc(N)cc2n1 + [H]	112.9
cyclopropyl	N#Cc1ccc2ccc(C3CC3)cc2n1	N#Cc1c[c]c2ccc(C3CC3)cc2n1 + [H]	113.1
methyl	Cc1ccc2ccc(C#N)nc2c1	Cc1ccc2[c]cc(C#N)nc2c1 + [H]	113.1
ethyl	CCc1ccc2ccc(C#N)nc2c1	CCc1ccc2[c]cc(C#N)nc2c1 + [H]	113.1
methoxy	COc1ccc2ccc(C#N)nc2c1	COc1ccc2[c]cc(C#N)nc2c1 + [H]	113.1
isopropyl	CC(C)c1ccc2ccc(C#N)nc2c1	CC(C)c1ccc2[c]cc(C#N)nc2c1 + [H]	113.1
tert-butyl	CC(C)(C)c1ccc2ccc(C#N)nc2c1	CC(C)(C)c1ccc2[c]cc(C#N)nc2c1 + [H]	113.1
phenyl	N#Cc1ccc2ccc(-c3ccccc3)cc2n1	N#Cc1c[c]c2ccc(-c3ccccc3)cc2n1 + [H]	113.1
methylthio	CSc1ccc2ccc(C#N)nc2c1	CSc1ccc2[c]cc(C#N)nc2c1 + [H]	113.1
H	N#Cc1ccc2ccccc2n1	N#Cc1c[c]c2ccccc2n1 + [H]	113.2
vinyl	C=Cc1ccc2ccc(C#N)nc2c1	C=Cc1ccc2[c]cc(C#N)nc2c1 + [H]	113.2
ethynyl	C#Cc1ccc2ccc(C#N)nc2c1	C#Cc1ccc2[c]cc(C#N)nc2c1 + [H]	113.3
chloro	N#Cc1ccc2ccc(Cl)cc2n1	N#Cc1c[c]c2ccc(Cl)cc2n1 + [H]	113.3
methoxycarbonyl	COC(=O)c1ccc2ccc(C#N)nc2c1	COC(=O)c1ccc2[c]cc(C#N)nc2c1 + [H]	113.3
acetyl	CC(=O)c1ccc2ccc(C#N)nc2c1	CC(=O)c1ccc2[c]cc(C#N)nc2c1 + [H]	113.4
carboxy	N#Cc1ccc2ccc(C(=O)O)cc2n1	N#Cc1c[c]c2ccc(C(=O)O)cc2n1 + [H]	113.4
formyl	N#Cc1ccc2ccc(C=O)cc2n1	N#Cc1c[c]c2ccc(C=O)cc2n1 + [H]	113.5
trifluoromethyl	N#Cc1ccc2ccc(C(F)(F)F)cc2n1	N#Cc1c[c]c2ccc(C(F)(F)F)cc2n1 + [H]	113.5
methylsulfonyl	CS(=O)(=O)c1ccc2ccc(C#N)nc2c1	CS(=O)(=O)c1ccc2[c]cc(C#N)nc2c1 + [H]	113.5
cyano	N#Cc1ccc2ccc(C#N)nc2c1	N#Cc1ccc2[c]cc(C#N)nc2c1 + [H]	113.6

**Proton affinity**

substituent	molecule	product	proton affinity (kcal/mol)
difluoromethyl	O=C(CO)C(=O)C(F)F	O=C(C(=[OH+])CO)C(F)F	180.7
H	O=CC(=O)CO	O=CC(=[OH+])CO	182.3
4-cyanophenyl	N#Cc1ccc(C(=O)C(=O)CO)cc1	N#Cc1ccc(C(=O)C(=[OH+])CO)cc1	186.6
cyclobutyl	O=C(CO)C(=O)C1CCC1	O=C(C(=[OH+])CO)C1CCC1	190.5
carbamoyl	NC(=O)C(=O)C(=O)CO	NC(=O)C(=O)C(=[OH+])CO	190.6
tert-butyl	CC(C)(C)C(=O)C(=O)CO	CC(C)(C)C(=O)C(=[OH+])CO	191.2